**Electron affinities of radicals (calculated, gas phase, 298.15 K, from a machine-learned potential, ±0.5 kcal/mol)**

{"radical": "[O]C(=O)CNS(=O)(=O)CBr", "anion": "O=C([O-])CNS(=O)(=O)CBr", "electron_affinity_kcal_per_mol": 101.1}
{"radical": "O=C(O)[CH]NS(=O)(=O)CBr", "anion": "O=C(O)[CH-]NS(=O)(=O)CBr", "electron_affinity_kcal_per_mol": 54.6}
{"radical": "O=C(O)C[N]S(=O)(=O)CBr", "anion": "O=C(O)C[N-]S(=O)(=O)CBr", "electron_affinity_kcal_per_mol": 95.2}
{"radical": "O=C(O)CNS(=O)(=O)[CH]Br", "anion": "O=C(O)CNS(=O)(=O)[CH-]Br", "electron_affinity_kcal_per_mol": 67.7}
{"radical": "[CH2]C(=O)NC1CC(Cl)CCC1C(C)(C)C", "anion": "[CH2-]C(=O)NC1CC(Cl)CCC1C(C)(C)C", "electron_affinity_kcal_per_mol": 42.5}
{"radical": "CC(=O)[N]C1CC(Cl)CCC1C(C)(C)C", "anion": "CC(=O)[N-]C1CC(Cl)CCC1C(C)(C)C", "electron_affinity_kcal_per_mol": 70.9}
{"radical": "CSc1cccc([N]C(=O)CC(C)(C)C)c1", "anion": "CSc1cccc([N-]C(=O)CC(C)(C)C)c1", "electron_affinity_kcal_per_mol": 65.9}
{"radical": "CSc1cccc(NC(=O)[CH]C(C)(C)C)c1", "anion": "CSc1cccc(NC(=O)[CH-]C(C)(C)C)c1", "electron_affinity_kcal_per_mol": 46.4}
{"radical": "[C]#Cc1ccc(CO)nc1", "anion": "[C-]#Cc1ccc(CO)nc1", "electron_affinity_kcal_per_mol": 81.6}
{"radical": "C#Cc1ccc(C[O])nc1", "anion": "C#Cc1ccc(C[O-])nc1", "electron_affinity_kcal_per_mol": 54.1}
{"radical": "[O]C(=O)CNOc1ccccc1", "anion": "O=C([O-])CNOc1ccccc1", "electron_affinity_kcal_per_mol": 91.4}
{"radical": "COC[N]c1cccc(F)c1", "anion": "COC[N-]c1cccc(F)c1", "electron_affinity_kcal_per_mol": 48.5}